## Conformers (calculated, gas phase, atoms numbered as in the SMILES, hydrogens last, from a machine-learned potential, ±0.4 kJ/mol)

### O=C(O)[C@]1(C[C@H]2CCCNc3cnccc32)CSc2onnc2C1

| conformer | shape | ΔE (kJ/mol) |
| --- | --- | --- |
| 1 | O1-C2-O3-H25 6°; O1-C2-C4-C5 -117°; C2-C4-C5-C6 54°; C4-C5-C6-C7 151° | 0.00 |
| 2 | O1-C2-O3-H25 -1°; O1-C2-C4-C5 -45°; C2-C4-C5-C6 -53°; C4-C5-C6-C7 159° | 2.09 |
| 3 | O1-C2-O3-H25 -3°; O1-C2-C4-C5 -111°; C2-C4-C5-C6 41°; C4-C5-C6-C7 65° | 9.00 |
| 4 | O1-C2-O3-H25 0°; O1-C2-C4-C5 128°; C2-C4-C5-C6 -76°; C4-C5-C6-C7 69° | 10.75 |
| 5 | O1-C2-O3-H25 0°; O1-C2-C4-C5 -120°; C2-C4-C5-C6 52°; C4-C5-C6-C7 82° | 11.13 |

### O=C(O)[C@]1(C[C@@H]2CCCNc3cnccc32)CSc2onnc2C1

| conformer | shape | ΔE (kJ/mol) |
| --- | --- | --- |
| 1 | O1-C2-O3-H25 4°; O1-C2-C4-C5 -55°; C2-C4-C5-C6 -78°; C4-C5-C6-C7 -171° | 0.00 |
| 2 | O1-C2-O3-H25 -3°; O1-C2-C4-C5 -114°; C2-C4-C5-C6 50°; C4-C5-C6-C7 -162° | 0.64 |
| 3 | O1-C2-O3-H25 -2°; O1-C2-C4-C5 -114°; C2-C4-C5-C6 77°; C4-C5-C6-C7 -67° | 4.65 |
| 4 | O1-C2-O3-H25 -3°; O1-C2-C4-C5 99°; C2-C4-C5-C6 -46°; C4-C5-C6-C7 -148° | 6.15 |
| 5 | O1-C2-O3-H25 1°; O1-C2-C4-C5 -115°; C2-C4-C5-C6 82°; C4-C5-C6-C7 -65° | 7.60 |